Tautomeric equilibria (computed, isolated molecules, 298.15 K, ±0.018 eV)

tautomer A	tautomer B	ΔH (A to B) (eV)	ΔG (A to B) (eV)	B at equilibrium (%)
Nc1cc(CO)ccn1	N=c1cc(CO)cc[nH]1	0.562	0.569	<1
C#COc1cnc(O)s1	C#COc1c[nH]c(=O)s1	-0.354	-0.363	>99
Fc1cn[nH]c1Br	Fc1c[nH]nc1Br	-0.038	-0.034	79
C=CCC(N)CC(N)=O	C=CCC(N)C=C(N)O	0.921	0.915	<1
C=CCC(N)CC(N)=O	C=CCC(N)CC(=N)O	0.502	0.519	<1
C=CC(CC(N)=O)=NC	C=CC(C=C(N)O)=NC	0.331	0.368	<1
C=CC(CC(N)=O)=NC	C=CC(CC(=N)O)=NC	0.544	0.554	<1
C=CC(CC(N)=O)=NC	C=CC(=CC(=N)O)NC	0.541	0.551	<1
C=CC(CC(N)=O)=NC	C=CC(=CC(N)=O)NC	-0.134	-0.134	>99
COC1COC(=O)C1	COC1C=C(O)OC1	0.939	0.929	<1
CCCC(O)C(N)=O	CCCC(=O)C(N)O	0.575	0.588	<1
CCCC(O)C(N)=O	CCC=C(O)C(N)O	1.071	1.081	<1
CCCC(O)C(N)=O	CCCC(O)C(=N)O	0.559	0.575	<1
CCCC(O)C(N)=O	CCCC(O)=C(N)O	1.038	1.053	<1
COCNCOC(C)=O	C=C(O)OCNCOC	1.110	1.143	<1
COC(=O)CS(N)(=O)=O	COC(O)=CS(N)(=O)=O	0.750	0.770	<1
CS(=O)CC(=O)N=[N+]=[N-]	CS(=O)C=C(O)N=[N+]=[N-]	0.404	0.426	<1
CC(CC=O)C1CC1	CC(C=CO)C1CC1	0.392	0.408	<1